## Proton affinities, calculated (gas phase, 298.15 K, from a machine-learned potential, ±0.5 kcal/mol)

### NCc1cnc(C=O)cn1

| ion formed | atom | proton affinity (kcal/mol) |
| --- | --- | --- |
| NCc1cnc(C=O)c[nH+]1 | N | 218.8 |
| [NH3+]Cc1cnc(C=O)cn1 | N | 217.5 |
| NCc1c[nH+]c(C=O)cn1 | N | 214.6 |
| NCc1cnc(C=[OH+])cn1 | O | 200.9 |

### CSCNC(=O)NCNC(C)=O

| ion formed | atom | proton affinity (kcal/mol) |
| --- | --- | --- |
| CSCNC(=[OH+])NCNC(C)=O | O | 221.0 |
| C[SH+]CNC(=O)NCNC(C)=O | S | 206.6 |

### N#CC1CCC2CCCCC12

| ion formed | atom | proton affinity (kcal/mol) |
| --- | --- | --- |
| [NH+]#CC1CCC2CCCCC12 | N | 197.2 |

### C#CC(Nc1ccc([N+](=O)[O-])cc1)C(=O)O

| ion formed | atom | proton affinity (kcal/mol) |
| --- | --- | --- |
| C#CC([NH2+]c1ccc([N+](=O)[O-])cc1)C(=O)O | N | 205.9 |
| C#CC(Nc1ccc([N+](=O)[O-])cc1)C(O)=[OH+] | O | 189.4 |

### C1CCC2NOCC2C1

| ion formed | atom | proton affinity (kcal/mol) |
| --- | --- | --- |
| C1CCC2[NH2+]OCC2C1 | N | 222.5 |
| C1CCC2N[OH+]CC2C1 | O | 199.8 |

### Sc1ccc(-c2cccs2)s1

| ion formed | atom | proton affinity (kcal/mol) |
| --- | --- | --- |
| [SH2+]c1ccc(-c2cccs2)s1 | S | 188.7 |